Computed bond dissociation enthalpies (isolated molecules, 298.15 K, from a machine-learned potential, ±0.5 kcal/mol)

CC(CCBr)C1CC1:

{"bond": "C-Br", "radicals_formed": "[CH2]CC(C)C1CC1 + [Br] (bromine atom)", "bond_dissociation_enthalpy_kcal_per_mol": 72.0}
{"bond": "C-C", "radicals_formed": "C[CH]C1CC1 + [CH2]CBr", "bond_dissociation_enthalpy_kcal_per_mol": 85.2}
{"bond": "C-C", "radicals_formed": "[CH3] (methyl radical) + BrCC[CH]C1CC1", "bond_dissociation_enthalpy_kcal_per_mol": 87.2}
{"bond": "C-C", "radicals_formed": "[CH2]C(C)C1CC1 + [CH2]Br", "bond_dissociation_enthalpy_kcal_per_mol": 90.7}
{"bond": "C-H", "radicals_formed": "CC([CH]CBr)C1CC1 + [H] (hydrogen atom)", "bond_dissociation_enthalpy_kcal_per_mol": 96.2}
{"bond": "C-H", "radicals_formed": "C[C](CCBr)C1CC1 + [H] (hydrogen atom)", "bond_dissociation_enthalpy_kcal_per_mol": 96.3}
{"bond": "C-C", "radicals_formed": "C[CH]CCBr + [CH]1CC1", "bond_dissociation_enthalpy_kcal_per_mol": 98.3}
{"bond": "C-H", "radicals_formed": "CC(C[CH]Br)C1CC1 + [H] (hydrogen atom)", "bond_dissociation_enthalpy_kcal_per_mol": 98.7}
{"bond": "C-H", "radicals_formed": "[CH2]C(CCBr)C1CC1 + [H] (hydrogen atom)", "bond_dissociation_enthalpy_kcal_per_mol": 101.8}
{"bond": "C-H", "radicals_formed": "CC(CCBr)[C]1CC1 + [H] (hydrogen atom)", "bond_dissociation_enthalpy_kcal_per_mol": 106.3}
{"bond": "C-H", "radicals_formed": "CC(CCBr)C1[CH]C1 + [H] (hydrogen atom)", "bond_dissociation_enthalpy_kcal_per_mol": 108.8}

CC(CCBr)N(C)C:

{"bond": "C-Br", "radicals_formed": "[CH2]CC(C)N(C)C + [Br] (bromine atom)", "bond_dissociation_enthalpy_kcal_per_mol": 72.2}
{"bond": "C-N", "radicals_formed": "C[N]C(C)CCBr + [CH3] (methyl radical)", "bond_dissociation_enthalpy_kcal_per_mol": 76.9}
{"bond": "C-N", "radicals_formed": "C[CH]CCBr + C[N]C", "bond_dissociation_enthalpy_kcal_per_mol": 78.4}
{"bond": "C-C", "radicals_formed": "C[CH]N(C)C + [CH2]CBr", "bond_dissociation_enthalpy_kcal_per_mol": 79.4}
{"bond": "C-C", "radicals_formed": "[CH3] (methyl radical) + CN(C)[CH]CCBr", "bond_dissociation_enthalpy_kcal_per_mol": 80.8}
{"bond": "C-C", "radicals_formed": "[CH2]C(C)N(C)C + [CH2]Br", "bond_dissociation_enthalpy_kcal_per_mol": 90.7}
{"bond": "C-H", "radicals_formed": "[CH2]N(C)C(C)CCBr + [H] (hydrogen atom)", "bond_dissociation_enthalpy_kcal_per_mol": 91.6}
{"bond": "C-H", "radicals_formed": "C[C](CCBr)N(C)C + [H] (hydrogen atom)", "bond_dissociation_enthalpy_kcal_per_mol": 91.8}
{"bond": "C-H", "radicals_formed": "CC([CH]CBr)N(C)C + [H] (hydrogen atom)", "bond_dissociation_enthalpy_kcal_per_mol": 96.9}
{"bond": "C-H", "radicals_formed": "CC(C[CH]Br)N(C)C + [H] (hydrogen atom)", "bond_dissociation_enthalpy_kcal_per_mol": 99.4}
{"bond": "C-H", "radicals_formed": "[CH2]C(CCBr)N(C)C + [H] (hydrogen atom)", "bond_dissociation_enthalpy_kcal_per_mol": 101.8}

CC(CCBr)S(C)(=O)=O:

{"bond": "C-S", "radicals_formed": "CC(CCBr)[S](=O)=O + [CH3] (methyl radical)", "bond_dissociation_enthalpy_kcal_per_mol": 71.2}
{"bond": "C-S", "radicals_formed": "C[CH]CCBr + C[S](=O)=O", "bond_dissociation_enthalpy_kcal_per_mol": 71.5}
{"bond": "C-Br", "radicals_formed": "[CH2]CC(C)S(C)(=O)=O + [Br] (bromine atom)", "bond_dissociation_enthalpy_kcal_per_mol": 71.7}
{"bond": "C-C", "radicals_formed": "C[CH]S(C)(=O)=O + [CH2]CBr", "bond_dissociation_enthalpy_kcal_per_mol": 87.7}
{"bond": "C-C", "radicals_formed": "[CH2]C(C)S(C)(=O)=O + [CH2]Br", "bond_dissociation_enthalpy_kcal_per_mol": 89.0}
{"bond": "C-C", "radicals_formed": "[CH3] (methyl radical) + CS(=O)(=O)[CH]CCBr", "bond_dissociation_enthalpy_kcal_per_mol": 90.9}
{"bond": "C-H", "radicals_formed": "CC([CH]CBr)S(C)(=O)=O + [H] (hydrogen atom)", "bond_dissociation_enthalpy_kcal_per_mol": 96.0}
{"bond": "C-H", "radicals_formed": "C[C](CCBr)S(C)(=O)=O + [H] (hydrogen atom)", "bond_dissociation_enthalpy_kcal_per_mol": 97.6}
{"bond": "C-H", "radicals_formed": "CC(C[CH]Br)S(C)(=O)=O + [H] (hydrogen atom)", "bond_dissociation_enthalpy_kcal_per_mol": 98.9}
{"bond": "C-H", "radicals_formed": "[CH2]C(CCBr)S(C)(=O)=O + [H] (hydrogen atom)", "bond_dissociation_enthalpy_kcal_per_mol": 101.0}
{"bond": "C-H", "radicals_formed": "[CH2]S(=O)(=O)C(C)CCBr + [H] (hydrogen atom)", "bond_dissociation_enthalpy_kcal_per_mol": 104.3}

CC(CCBr)[N+](=O)[O-]:

{"bond": "C-N", "radicals_formed": "C[CH]CCBr + O=[N+][O-]", "bond_dissociation_enthalpy_kcal_per_mol": 62.5}
{"bond": "C-Br", "radicals_formed": "[CH2]CC(C)[N+](=O)[O-] + [Br] (bromine atom)", "bond_dissociation_enthalpy_kcal_per_mol": 71.0}
{"bond": "C-C", "radicals_formed": "C[CH][N+](=O)[O-] + [CH2]CBr", "bond_dissociation_enthalpy_kcal_per_mol": 84.5}
{"bond": "C-C", "radicals_formed": "[CH3] (methyl radical) + O=[N+]([O-])[CH]CCBr", "bond_dissociation_enthalpy_kcal_per_mol": 88.7}
{"bond": "C-C", "radicals_formed": "[CH2]C(C)[N+](=O)[O-] + [CH2]Br", "bond_dissociation_enthalpy_kcal_per_mol": 91.0}
{"bond": "C-H", "radicals_formed": "C[C](CCBr)[N+](=O)[O-] + [H] (hydrogen atom)", "bond_dissociation_enthalpy_kcal_per_mol": 94.5}
{"bond": "C-H", "radicals_formed": "CC([CH]CBr)[N+](=O)[O-] + [H] (hydrogen atom)", "bond_dissociation_enthalpy_kcal_per_mol": 98.5}
{"bond": "C-H", "radicals_formed": "CC(C[CH]Br)[N+](=O)[O-] + [H] (hydrogen atom)", "bond_dissociation_enthalpy_kcal_per_mol": 98.8}
{"bond": "C-H", "radicals_formed": "[CH2]C(CCBr)[N+](=O)[O-] + [H] (hydrogen atom)", "bond_dissociation_enthalpy_kcal_per_mol": 103.1}

CC(CCC#N)C(N)=O:

{"bond": "C-C", "radicals_formed": "[CH3] (methyl radical) + N#CCC[CH]C(N)=O", "bond_dissociation_enthalpy_kcal_per_mol": 85.0}
{"bond": "C-C", "radicals_formed": "C[CH]C(N)=O + [CH2]CC#N", "bond_dissociation_enthalpy_kcal_per_mol": 85.8}
{"bond": "C-C", "radicals_formed": "[CH2]C(C)C(N)=O + [CH2]C#N", "bond_dissociation_enthalpy_kcal_per_mol": 86.0}
{"bond": "C-C", "radicals_formed": "C[CH]CCC#N + N[C]=O", "bond_dissociation_enthalpy_kcal_per_mol": 87.8}
{"bond": "C-H", "radicals_formed": "C[C](CCC#N)C(N)=O + [H] (hydrogen atom)", "bond_dissociation_enthalpy_kcal_per_mol": 92.5}
{"bond": "C-H", "radicals_formed": "CC(C[CH]C#N)C(N)=O + [H] (hydrogen atom)", "bond_dissociation_enthalpy_kcal_per_mol": 93.1}
{"bond": "C-N", "radicals_formed": "CC([C]=O)CCC#N + [NH2] (amino radical)", "bond_dissociation_enthalpy_kcal_per_mol": 100.5}
{"bond": "C-H", "radicals_formed": "CC([CH]CC#N)C(N)=O + [H] (hydrogen atom)", "bond_dissociation_enthalpy_kcal_per_mol": 100.6}
{"bond": "C-H", "radicals_formed": "[CH2]C(CCC#N)C(N)=O + [H] (hydrogen atom)", "bond_dissociation_enthalpy_kcal_per_mol": 102.4}
{"bond": "N-H", "radicals_formed": "CC(CCC#N)C([NH])=O + [H] (hydrogen atom)", "bond_dissociation_enthalpy_kcal_per_mol": 113.5}
{"bond": "C-C", "radicals_formed": "[CH2]CC(C)C(N)=O + [C]#N", "bond_dissociation_enthalpy_kcal_per_mol": 123.2}

CC(CCC#N)C1CC1:

{"bond": "C-C", "radicals_formed": "[CH2]C(C)C1CC1 + [CH2]C#N", "bond_dissociation_enthalpy_kcal_per_mol": 84.4}
{"bond": "C-C", "radicals_formed": "[CH3] (methyl radical) + N#CCC[CH]C1CC1", "bond_dissociation_enthalpy_kcal_per_mol": 87.5}
{"bond": "C-C", "radicals_formed": "C[CH]C1CC1 + [CH2]CC#N", "bond_dissociation_enthalpy_kcal_per_mol": 88.8}
{"bond": "C-H", "radicals_formed": "CC(C[CH]C#N)C1CC1 + [H] (hydrogen atom)", "bond_dissociation_enthalpy_kcal_per_mol": 93.3}
{"bond": "C-H", "radicals_formed": "C[C](CCC#N)C1CC1 + [H] (hydrogen atom)", "bond_dissociation_enthalpy_kcal_per_mol": 96.3}
{"bond": "C-C", "radicals_formed": "C[CH]CCC#N + [CH]1CC1", "bond_dissociation_enthalpy_kcal_per_mol": 98.4}
{"bond": "C-H", "radicals_formed": "CC([CH]CC#N)C1CC1 + [H] (hydrogen atom)", "bond_dissociation_enthalpy_kcal_per_mol": 100.4}
{"bond": "C-H", "radicals_formed": "[CH2]C(CCC#N)C1CC1 + [H] (hydrogen atom)", "bond_dissociation_enthalpy_kcal_per_mol": 101.9}
{"bond": "C-H", "radicals_formed": "CC(CCC#N)[C]1CC1 + [H] (hydrogen atom)", "bond_dissociation_enthalpy_kcal_per_mol": 106.3}
{"bond": "C-H", "radicals_formed": "CC(CCC#N)C1[CH]C1 + [H] (hydrogen atom)", "bond_dissociation_enthalpy_kcal_per_mol": 109.0}
{"bond": "C-C", "radicals_formed": "[CH2]CC(C)C1CC1 + [C]#N", "bond_dissociation_enthalpy_kcal_per_mol": 122.1}